## Tautomeric equilibria, calculated (gas phase, 298.15 K, machine-learned potential, ±2 kJ/mol)

| tautomer A | tautomer B | ΔH (A to B) (kJ/mol) | ΔG (A to B) (kJ/mol) |
| --- | --- | --- | --- |
| CC(N)CCC(=N)O | CC(N)CCC(N)=O | -52 | -53 |
| CC(N)CC=C(N)O | CC(N)CCC(N)=O | -80 | -83 |
| C=C(O)OC(CC#CC)OC(F)(F)F | CC#CCC(OC(C)=O)OC(F)(F)F | -112 | -116 |
| CC(=O)N1CC(C(C)C)C=C1O | CC(=O)N1CC(C(C)C)CC1=O | -80 | -82 |
| C=C(O)N1CC(C(C)C)C=C1O | CC(=O)N1CC(C(C)C)CC1=O | -194 | -195 |
| C=C(O)N1CC(C(C)C)CC1=O | CC(=O)N1CC(C(C)C)CC1=O | -70 | -73 |